Calculated reaction energies (gas phase, 298.15 K, ±3 kJ/mol)

reaction: type, heat of reaction (kJ/mol), ΔG (kJ/mol), log10 K
CO + NCC(=O)N=CC(=O)O = COC(=O)C=NC(=O)CN + O: reverse of the hydrolysis of the C(=O)-O bond, -32.0, -24.8, 4.4
C=NC(=O)CN + COC(C)=O = COC(=O)C=NC(=O)CN + C: reverse of the exchange of groups with methane, -13.7, -0.1, 0.0